Computed vibrations (gas phase, harmonic)

**COC(=O)C[C@@](C)(CCl)c1ccccc1, C12H15ClO2**

Harmonic vibrations (cm^-1): 21, 39, 51, 88, 100, 139, 146, 165, 214, 244, 270, 291, 308, 319, 350, 390, 411, 437, 458, 545, 567, 627, 646, 711, 737, 744, 766, 798, 858, 870, 892, 928, 935, 962, 982, 990, 1007, 1019, 1049, 1054, 1099, 1102, 1137, 1162, 1175, 1185, 1203, 1212, 1219, 1266, 1270, 1294, 1323, 1334, 1363, 1375, 1419, 1475, 1479, 1483, 1487, 1496, 1507, 1511, 1516, 1534, 1629, 1651, 1789, 3045, 3065, 3075, 3088, 3122, 3131, 3147, 3148, 3155, 3177, 3180, 3185, 3195, 3206, 3218
Zero-point energy: 155.8 kcal/mol
Entropy at 298.15 K (vibrations below 60 cm^-1 counted as 60): 513.6 J/(mol K)
Rotational constants (GHz): 0.631, 0.437, 0.324

**CC(C)(C)c1cc([C@@H](S)[C@H](S)c2cc3cnsc3nc2Br)no1, C15H16BrN3OS3**

Harmonic vibrations (cm^-1): 16, 23, 24, 47, 53, 84, 93, 105, 130, 142, 152, 165, 178, 188, 223, 234, 252, 262, 276, 278, 287, 299, 310, 322, 333, 351, 371, 376, 441, 444, 462, 487, 517, 540, 577, 590, 609, 622, 680, 689, 704, 717, 735, 752, 762, 798, 817, 824, 836, 850, 887, 931, 939, 953, 961, 961, 964, 970, 1001, 1020, 1038, 1053, 1057, 1058, 1118, 1138, 1200, 1209, 1220, 1230, 1249, 1259, 1272, 1297, 1306, 1316, 1324, 1336, 1394, 1401, 1404, 1431, 1431, 1456, 1486, 1489, 1495, 1496, 1507, 1510, 1510, 1534, 1572, 1634, 1636, 2686, 2702, 3034, 3036, 3039, 3040, 3104, 3112, 3114, 3116, 3119, 3127, 3130, 3191, 3197, 3286
Zero-point energy: 179.7 kcal/mol
Entropy at 298.15 K (vibrations below 60 cm^-1 counted as 60): 670.4 J/(mol K)
Rotational constants (GHz): 0.375, 0.083, 0.075

**COC(=O)c1ncnn1[C@@H](O)[C@@H]1CCCCS1, C10H15N3O3S**

Harmonic vibrations (cm^-1): 26, 36, 67, 92, 104, 124, 160, 164, 181, 208, 238, 270, 275, 317, 344, 358, 371, 398, 444, 459, 506, 525, 558, 646, 685, 686, 694, 756, 799, 805, 821, 839, 847, 900, 905, 950, 982, 985, 1000, 1010, 1051, 1096, 1114, 1126, 1135, 1159, 1184, 1186, 1205, 1223, 1237, 1250, 1270, 1287, 1305, 1316, 1324, 1336, 1367, 1378, 1385, 1393, 1400, 1422, 1471, 1476, 1481, 1485, 1489, 1499, 1504, 1505, 1510, 1545, 1748, 3030, 3031, 3044, 3046, 3072, 3076, 3077, 3083, 3096, 3107, 3140, 3157, 3194, 3276, 3682
Zero-point energy: 163.7 kcal/mol
Entropy at 298.15 K (vibrations below 60 cm^-1 counted as 60): 529.1 J/(mol K)
Rotational constants (GHz): 0.744, 0.304, 0.271

**COC(=O)c1ncnn1[C@@H](O)[C@H]1CCCCS1, C10H15N3O3S**

Harmonic vibrations (cm^-1): 28, 35, 64, 73, 113, 121, 159, 171, 190, 201, 211, 243, 283, 300, 323, 351, 377, 380, 431, 449, 502, 521, 566, 603, 672, 691, 697, 734, 788, 806, 835, 844, 866, 902, 907, 946, 983, 986, 1001, 1045, 1064, 1094, 1110, 1130, 1147, 1166, 1185, 1198, 1205, 1217, 1230, 1246, 1261, 1295, 1307, 1312, 1318, 1340, 1361, 1379, 1383, 1397, 1400, 1417, 1470, 1472, 1475, 1478, 1487, 1498, 1499, 1501, 1505, 1540, 1755, 3018, 3026, 3031, 3035, 3044, 3071, 3076, 3078, 3085, 3105, 3120, 3156, 3193, 3275, 3712
Zero-point energy: 163.3 kcal/mol
Entropy at 298.15 K (vibrations below 60 cm^-1 counted as 60): 534.5 J/(mol K)
Rotational constants (GHz): 0.649, 0.288, 0.256

**CO/C(Cc1ccc(F)cc1)=N\CN, C10H13FN2O**

Harmonic vibrations (cm^-1): 22, 37, 58, 69, 106, 146, 164, 204, 207, 259, 310, 327, 362, 395, 420, 423, 456, 494, 518, 608, 650, 704, 718, 793, 818, 834, 848, 863, 890, 910, 947, 968, 984, 1035, 1048, 1112, 1113, 1159, 1178, 1180, 1180, 1216, 1220, 1228, 1266, 1299, 1306, 1324, 1362, 1393, 1397, 1450, 1478, 1486, 1487, 1513, 1516, 1552, 1643, 1659, 1676, 1725, 3038, 3041, 3064, 3083, 3117, 3121, 3160, 3176, 3186, 3216, 3216, 3503, 3584
Zero-point energy: 139.0 kcal/mol
Entropy at 298.15 K (vibrations below 60 cm^-1 counted as 60): 494.6 J/(mol K)
Rotational constants (GHz): 1.363, 0.325, 0.292

**CC(=O)/C=C\N(C)Cc1cccs1, C10H13NOS**

Harmonic vibrations (cm^-1): 8, 46, 64, 81, 98, 100, 141, 182, 207, 227, 304, 341, 350, 417, 452, 503, 553, 572, 616, 640, 684, 712, 749, 754, 766, 802, 863, 872, 922, 926, 973, 979, 994, 1045, 1061, 1097, 1098, 1149, 1161, 1195, 1223, 1257, 1272, 1352, 1377, 1387, 1409, 1423, 1461, 1474, 1480, 1484, 1486, 1498, 1515, 1536, 1576, 1635, 1712, 3016, 3041, 3064, 3096, 3111, 3129, 3142, 3153, 3159, 3181, 3212, 3225, 3254
Zero-point energy: 133.0 kcal/mol
Entropy at 298.15 K (vibrations below 60 cm^-1 counted as 60): 492.1 J/(mol K)
Rotational constants (GHz): 0.955, 0.579, 0.417